# Enthalpies of isomers of C11H11F3O (computed, isolated molecules, 298.15 K, machine-learned potential, ±0.7 kcal/mol)

| isomer | ΔH relative to the lowest isomer listed (kcal/mol) |
| --- | --- |
| COc1cccc(/C=C/CC(F)(F)F)c1 | 5.8 |
| OCc1cccc(/C=C/CC(F)(F)F)c1 | 0.0 |